Calculated acidities (isolated molecules, 298.15 K, machine-learned potential, ±1.9 kJ/mol)

CC(C#N)CC(=O)O

ion formed          atom  deprotonation enthalpy (kJ/mol)
CC(C#N)CC(=O)[O-]   O     1395
CC(C#N)[CH-]C(=O)O  C     1486
C[C-](C#N)CC(=O)O   C     1526

CC(C#N)C[N+](=O)[O-]

ion formed                atom  deprotonation enthalpy (kJ/mol)
CC(C#N)[CH-][N+](=O)[O-]  C     1433
C[C-](C#N)C[N+](=O)[O-]   C     1480

CC(C#N)N(C)C

ion formed       atom  deprotonation enthalpy (kJ/mol)
C[C-](C#N)N(C)C  C     1572